## Vibrations (calculated, gas phase, harmonic)

### FC(F)(F)Oc1cc2c(o1)S[C@@H](/N=C/[C@H]1CC[C@@H](Cl)NC1)N2, C12H13ClF3N3O2S

Vibrational wavenumbers, cm⁻¹: 9, 16, 22, 44, 55, 60, 84, 96, 148, 173, 194, 195, 238, 258, 301, 317, 336, 348, 369, 386, 412, 422, 440, 468, 482, 504, 519, 535, 550, 596, 616, 639, 642, 665, 677, 696, 717, 754, 775, 806, 825, 844, 880, 886, 915, 929, 944, 955, 989, 1004, 1010, 1075, 1077, 1079, 1111, 1120, 1168, 1176, 1187, 1213, 1220, 1231, 1236, 1239, 1276, 1277, 1278, 1313, 1315, 1321, 1330, 1349, 1377, 1385, 1392, 1406, 1416, 1438, 1469, 1481, 1495, 1512, 1514, 1590, 1654, 1709, 2985, 3038, 3046, 3063, 3073, 3093, 3098, 3117, 3126, 3141, 3278, 3522, 3567
Zero-point energy: 678 kJ/mol
Entropy at 298.15 K (vibrations below 60 cm^-1 counted as 60): 610.4 J/(mol K)
Rotational constants (GHz): 0.279, 0.145, 0.106

### O=C(Nc1ncn[nH]1)C1CCSCC1, C8H12N4OS

Vibrational wavenumbers, cm⁻¹: 14, 44, 86, 113, 120, 189, 225, 280, 312, 335, 368, 387, 400, 427, 537, 543, 615, 654, 677, 710, 713, 748, 755, 802, 812, 855, 905, 945, 952, 952, 977, 982, 1050, 1058, 1064, 1104, 1118, 1158, 1182, 1195, 1213, 1217, 1278, 1293, 1305, 1308, 1319, 1342, 1376, 1382, 1396, 1430, 1471, 1475, 1480, 1490, 1505, 1575, 1639, 1740, 3024, 3034, 3036, 3048, 3072, 3086, 3096, 3112, 3130, 3277, 3645, 3652
Zero-point energy: 555 kJ/mol
Entropy at 298.15 K (vibrations below 60 cm^-1 counted as 60): 463.4 J/(mol K)
Rotational constants (GHz): 1.624, 0.298, 0.288

### CN(C)[C@@H]1[C@@H](Cc2cccnc2)C[C@H]1C(=O)O, C13H18N2O2

Vibrational wavenumbers, cm⁻¹: 22, 29, 36, 56, 64, 72, 130, 143, 219, 235, 251, 270, 280, 295, 343, 361, 376, 407, 410, 464, 486, 534, 595, 607, 633, 646, 660, 728, 762, 806, 824, 844, 856, 900, 933, 946, 966, 1003, 1006, 1021, 1043, 1050, 1062, 1070, 1073, 1105, 1122, 1126, 1134, 1139, 1150, 1176, 1199, 1217, 1243, 1245, 1252, 1257, 1262, 1279, 1286, 1315, 1320, 1340, 1364, 1374, 1400, 1437, 1442, 1459, 1473, 1490, 1495, 1499, 1502, 1510, 1514, 1519, 1622, 1641, 1806, 2922, 2941, 2946, 3035, 3056, 3069, 3082, 3083, 3086, 3119, 3128, 3130, 3142, 3146, 3174, 3178, 3207, 3763
Zero-point energy: 780 kJ/mol
Entropy at 298.15 K (vibrations below 60 cm^-1 counted as 60): 545.2 J/(mol K)
Rotational constants (GHz): 0.833, 0.244, 0.203

### CN(C)[C@@H]1[C@H](Cc2cccnc2)C[C@H]1C(=O)O, C13H18N2O2

Vibrational wavenumbers, cm⁻¹: 15, 29, 40, 61, 86, 102, 118, 147, 188, 216, 258, 264, 277, 332, 348, 361, 369, 404, 415, 482, 508, 537, 598, 617, 630, 646, 715, 731, 748, 800, 824, 858, 863, 905, 928, 944, 949, 969, 1003, 1016, 1032, 1042, 1050, 1061, 1070, 1091, 1120, 1127, 1131, 1148, 1154, 1193, 1203, 1217, 1231, 1250, 1252, 1258, 1269, 1280, 1293, 1319, 1323, 1333, 1368, 1383, 1393, 1438, 1442, 1458, 1473, 1486, 1493, 1494, 1504, 1508, 1514, 1520, 1620, 1641, 1809, 2945, 2946, 2951, 3051, 3068, 3078, 3079, 3080, 3097, 3118, 3124, 3126, 3142, 3151, 3169, 3175, 3206, 3761
Zero-point energy: 781 kJ/mol
Entropy at 298.15 K (vibrations below 60 cm^-1 counted as 60): 540.5 J/(mol K)
Rotational constants (GHz): 0.826, 0.247, 0.210

### O=C1C[C@@H](F)CN1F, C4H5F2NO

Vibrational wavenumbers, cm⁻¹: 89, 142, 235, 311, 371, 385, 506, 576, 635, 704, 800, 870, 911, 981, 1041, 1070, 1110, 1192, 1206, 1243, 1263, 1295, 1350, 1381, 1405, 1450, 1520, 1836, 3040, 3088, 3119, 3147, 3151
Zero-point energy: 248 kJ/mol
Entropy at 298.15 K (vibrations below 60 cm^-1 counted as 60): 347.5 J/(mol K)
Rotational constants (GHz): 3.397, 1.785, 1.318